## Calculated reaction energies (isolated molecules, 298.15 K, machine-learned potential, ±0.03 eV)

reaction,heat of reaction (eV),ΔG (eV)
CC(C)CO[SiH2]CCO + chlorine (ClCl) ⇌ CC(C)CO[SiH2]CC(O)Cl + hydrogen chloride (Cl),-1.622,-1.533
CC(C)CO[SiH2]CCO + chlorine (ClCl) ⇌ CC(C)(Cl)CO[SiH2]CCO + hydrogen chloride (Cl),-1.501,-1.418
CC(C)CO[SiH2]CCO + methane (C) ⇌ ethane (CC) + CCCO[SiH2]CCO,0.169,0.166
CC(C)CO[SiH2]CCO ⇌ CC(C)CO[SiH2]CC=O + hydrogen ([H][H]),0.632,0.285
CC(C)CO[SiH2]CCO ⇌ C=C[SiH2]OCC(C)C + water (O),0.402,-0.064